Reaction enthalpies from bond strengths, computed (isolated molecules, 298.15 K, bond dissociation enthalpies in kJ/mol, from a machine-learned potential, ±2 kJ/mol):

CC(C)CCCl + CCl (chloromethane) → CC(C)CC(C)Cl + Cl (hydrogen chloride); broken C-H in CC(C)CCCl 406.1, C-Cl in CCl (chloromethane) 349.7; formed C-C in CC(C)CC(C)Cl 369.6, H-Cl in Cl (hydrogen chloride) 431.1; ΔH 755.8 - 800.7 = -44.9 kJ/mol

COC1CCN(N)C1 + F (hydrogen fluoride) → COC1CCN(F)C1 + N (ammonia); broken N-N in COC1CCN(N)C1 256.7, F-H in F (hydrogen fluoride) 570.3; formed N-F in COC1CCN(F)C1 293.8, N-H in N (ammonia) 448.6; ΔH 827.0 - 742.4 = 84.6 kJ/mol